Computed enthalpies of isomers (isolated molecules, 298.15 K):

C9H6N8O (±0.8 kcal/mol)

| isomer | relative enthalpy (kcal/mol) |
| --- | --- |
| O=C(Nc1cnnc2[nH]cnc12)c1ccnnn1 | 0.0 |
| c1cnc(COc2ncnc3ncnnc23)nn1 | 15.0 |

C8H12O3 (±0.2 kcal/mol)

| isomer | relative enthalpy (kcal/mol) |
| --- | --- |
| C=C[C@H](C)O/C=C\OC(C)=O | 0.0 |
| C=C[C@H](C)O/C=C/OC(C)=O | 0.7 |

C12H20ClF3N4O4 (±0.3 kcal/mol)

| isomer | relative enthalpy (kcal/mol) |
| --- | --- |
| C[C@H]1N[C@H](Cl)N[C@](NO)(NC(=O)[C@H]2CCCOC2)[C@H]1OC(F)(F)F | 0.0 |
| C[C@H]1N[C@H](Cl)N[C@](NO)(NC(=O)[C@@H]2CCCOC2)[C@H]1OC(F)(F)F | 5.1 |

C9H18BNO3Si (±0.2 kcal/mol)

| isomer | relative enthalpy (kcal/mol) |
| --- | --- |
| C[Si](C)(CB(O)O)[C@H]1OCCC[C@@H]1C#N | 0.0 |
| C[Si](C)(CB(O)O)[C@H]1OCCC[C@H]1C#N | 0.1 |